Conformers, calculated (isolated molecules, atoms numbered as in the SMILES, hydrogens last, from a machine-learned potential, ±0.004 eV)

OB(OC(F)(F)F)c1ccc[nH]1

conformer,shape,relative energy (eV)
1,H13-O1-B2-O3 180°; O1-B2-O3-C4 -1°; B2-O3-C4-F5 -60°; O1-B2-C8-C9 1°,0.000
2,H13-O1-B2-O3 175°; O1-B2-O3-C4 -2°; B2-O3-C4-F5 -180°; O1-B2-C8-C9 170°,0.154

O=C=C(CCO)C1CC1

conformer,shape,relative energy (eV)
1,C2-C3-C4-C5 -118°; C3-C4-C5-O6 -71°; C4-C5-O6-H14 62°; C2-C3-C7-C8 90°,0.000
2,C2-C3-C4-C5 -111°; C3-C4-C5-O6 -173°; C4-C5-O6-H14 -66°; C2-C3-C7-C8 -37°,0.024
3,C2-C3-C4-C5 -112°; C3-C4-C5-O6 -177°; C4-C5-O6-H14 66°; C2-C3-C7-C8 -107°,0.028
4,C2-C3-C4-C5 -115°; C3-C4-C5-O6 64°; C4-C5-O6-H14 -179°; C2-C3-C7-C8 -40°,0.033
5,C2-C3-C4-C5 -109°; C3-C4-C5-O6 -61°; C4-C5-O6-H14 -61°; C2-C3-C7-C8 -35°,0.034

FC(F)(F)O[C@]12CCCO[C@H]1C2

conformer,shape,relative energy (eV)
1,F1-C2-O5-C6 71°; C2-O5-C6-C7 -69°,0.000
2,F1-C2-O5-C6 -41°; C2-O5-C6-C7 92°,0.022
3,F1-C2-O5-C6 167°; C2-O5-C6-C7 -83°,0.074
4,F1-C2-O5-C6 -165°; C2-O5-C6-C7 85°,0.080
5,F1-C2-O5-C6 -72°; C2-O5-C6-C7 63°,0.115

CSCOC(=O)CS

conformer,shape,relative energy (eV)
1,C1-S2-C3-O4 71°; S2-C3-O4-C5 -170°; C3-O4-C5-O6 -2°; O4-C5-C7-S8 -67°; C5-C7-S8-H16 69°,0.000
2,C1-S2-C3-O4 -69°; S2-C3-O4-C5 -171°; C3-O4-C5-O6 -2°; O4-C5-C7-S8 -72°; C5-C7-S8-H16 65°,0.004
3,C1-S2-C3-O4 71°; S2-C3-O4-C5 179°; C3-O4-C5-O6 1°; O4-C5-C7-S8 -143°; C5-C7-S8-H16 -44°,0.005
4,C1-S2-C3-O4 -71°; S2-C3-O4-C5 179°; C3-O4-C5-O6 1°; O4-C5-C7-S8 -151°; C5-C7-S8-H16 -43°,0.009
5,C1-S2-C3-O4 -68°; S2-C3-O4-C5 -180°; C3-O4-C5-O6 3°; O4-C5-C7-S8 55°; C5-C7-S8-H16 155°,0.070

CC(=O)Cc1cccc(/C=C/c2ccco2)c1

conformer,shape,relative energy (eV)
1,C1-C2-C4-C5 75°; C2-C4-C5-C6 -116°; C8-C9-C10-C11 169°; C10-C11-C12-C13 178°,0.000
2,C1-C2-C4-C5 -72°; C2-C4-C5-C6 -65°; C8-C9-C10-C11 -178°; C10-C11-C12-C13 -179°,0.008
3,C1-C2-C4-C5 -72°; C2-C4-C5-C6 -65°; C8-C9-C10-C11 -2°; C10-C11-C12-C13 180°,0.008
4,C1-C2-C4-C5 -72°; C2-C4-C5-C6 -69°; C8-C9-C10-C11 3°; C10-C11-C12-C13 180°,0.009
5,C1-C2-C4-C5 71°; C2-C4-C5-C6 -115°; C8-C9-C10-C11 2°; C10-C11-C12-C13 -179°,0.011

CC(=O)Cc1cccc(/C=C\c2ccco2)c1

conformer,shape,relative energy (eV)
1,C1-C2-C4-C5 -82°; C2-C4-C5-C6 -78°; C8-C9-C10-C11 117°; C10-C11-C12-C13 -17°,0.000
2,C1-C2-C4-C5 64°; C2-C4-C5-C6 73°; C8-C9-C10-C11 -141°; C10-C11-C12-C13 -172°,0.008
3,C1-C2-C4-C5 -61°; C2-C4-C5-C6 -72°; C8-C9-C10-C11 125°; C10-C11-C12-C13 -22°,0.017
4,C1-C2-C4-C5 -66°; C2-C4-C5-C6 -66°; C8-C9-C10-C11 -132°; C10-C11-C12-C13 14°,0.027
5,C1-C2-C4-C5 -75°; C2-C4-C5-C6 -69°; C8-C9-C10-C11 63°; C10-C11-C12-C13 11°,0.032